Conformers of CO[C@H]1CC[C@H](P(C)C)[C@H]1C#N, calculated (gas phase, atoms numbered as in the SMILES, hydrogens last, machine-learned potential, ±0.004 eV)

conformer,shape,relative energy (eV)
1,C1-O2-C3-C4 150°; C5-C6-P7-C8 73°,0.000
2,C1-O2-C3-C4 84°; C5-C6-P7-C8 73°,0.005
3,C1-O2-C3-C4 170°; C5-C6-P7-C8 67°,0.030
4,C1-O2-C3-C4 151°; C5-C6-P7-C8 -167°,0.053
5,C1-O2-C3-C4 70°; C5-C6-P7-C8 166°,0.068